Distorted molecules: calculated positions (Å) and forces (eV/Å, ±0.009); atoms in the order of the SMILES, hydrogens last

**C=CO[C@@H](/C=C/CC(=O)O)[C@H]1CO1**

Energy above the relaxed shape: 1.41 eV

C1: at (-1.81, 1.38, -2.48); force (-2.81, 5.00, 4.29)
C2: at (-1.06, 0.49, -2.89); force (-0.24, -6.32, -10.58)
O3: at (-0.01, -0.23, -2.65); force (1.46, 0.15, 2.26)
C4: at (0.52, 0.16, -1.38); force (1.03, -0.40, 0.64)
C5: at (-0.31, -0.37, -0.25); force (0.03, -0.05, -0.06)
C6: at (-0.55, 0.33, 0.85); force (-0.01, 0.03, 0.06)
C7: at (-1.26, -0.23, 2.04); force (0.02, 0.02, 0.00)
C8: at (-0.36, -0.29, 3.25); force (-0.02, -0.01, -0.03)
O9: at (0.81, 0.02, 3.27); force (0.01, 0.00, 0.00)
O10: at (-1.01, -0.74, 4.33); force (0.02, -0.01, 0.02)
C11: at (1.93, -0.38, -1.35); force (0.04, 0.05, 0.14)
C12: at (2.66, -0.56, -0.10); force (0.05, 0.01, -0.02)
O13: at (2.11, -1.68, -0.80); force (-0.02, -0.01, 0.00)
H14: at (-1.58, 1.75, -1.49); force (-0.43, 0.59, 0.36)
H15: at (-2.66, 1.80, -3.00); force (0.21, -0.28, -0.16)
H16: at (-1.39, 0.05, -4.07); force (0.68, 1.29, 3.10)
H17: at (0.57, 1.26, -1.34); force (0.01, -0.04, -0.02)
H18: at (-0.64, -1.39, -0.36); force (0.00, 0.00, 0.01)
H19: at (-0.18, 1.35, 0.94); force (-0.01, -0.01, 0.00)
H20: at (-2.13, 0.37, 2.32); force (0.00, 0.00, 0.00)
H21: at (-1.62, -1.24, 1.85); force (0.00, -0.01, 0.00)
H22: at (-0.37, -0.76, 5.05); force (-0.02, 0.00, -0.01)
H23: at (2.48, -0.20, -2.27); force (0.00, 0.00, 0.00)
H24: at (3.74, -0.50, -0.12); force (-0.01, 0.00, 0.01)
H25: at (2.18, -0.33, 0.84); force (-0.01, 0.00, 0.00)

**Cc1ccc([C@H]2CC[C@@H](N)CC2)cc1**

Energy above the relaxed shape: 1.89 eV

C1: at (4.12, -3.09, 0.24); force (1.38, 0.41, 1.30)
C2: at (2.92, -2.17, 0.33); force (1.01, -1.77, 1.68)
C3: at (2.20, -2.06, 1.54); force (1.19, -0.51, 0.63)
C4: at (1.10, -1.28, 1.61); force (-2.08, 1.94, 1.52)
C5: at (0.67, -0.52, 0.48); force (-1.52, -0.72, -0.90)
C6: at (-0.64, 0.35, 0.56); force (1.03, -3.49, 0.26)
C7: at (-0.31, 1.73, 0.23); force (-0.26, 1.88, 1.44)
C8: at (-1.60, 2.59, 0.33); force (2.30, 2.34, 3.05)
C9: at (-2.72, 2.21, -0.49); force (0.65, -5.10, -2.57)
N10: at (-2.28, 2.32, -1.90); force (-3.32, -5.03, -0.66)
C11: at (-3.00, 0.62, -0.22); force (0.64, 2.78, -0.61)
C12: at (-1.77, -0.23, -0.36); force (0.72, 1.70, 1.83)
C13: at (1.28, -0.74, -0.79); force (1.35, -0.32, 2.23)
C14: at (2.48, -1.54, -0.77); force (-2.57, 1.89, -2.98)
H15: at (4.80, -2.71, -0.54); force (-0.08, -0.16, 0.45)
H16: at (4.68, -3.19, 1.24); force (-0.76, 0.52, -1.45)
H17: at (3.90, -4.11, -0.01); force (-0.54, -0.38, -0.28)
H18: at (2.58, -2.52, 2.46); force (-0.18, -0.04, -0.65)
H19: at (0.54, -1.16, 2.67); force (1.21, -0.22, -2.67)
H20: at (-0.94, 0.19, 1.60); force (-0.28, 0.54, -0.18)
H21: at (0.02, 1.77, -0.77); force (0.71, 0.09, -1.38)
H22: at (0.55, 2.07, 0.91); force (-1.40, -0.04, -0.88)
H23: at (-1.91, 2.58, 1.43); force (0.34, 0.35, -1.44)
H24: at (-1.35, 3.63, 0.01); force (0.05, -0.49, 0.78)
H25: at (-3.58, 2.74, -0.28); force (-1.84, 1.19, 0.56)
H26: at (-3.09, 1.97, -2.57); force (2.20, 0.97, 1.86)
H27: at (-2.12, 3.21, -2.13); force (0.76, 4.23, -1.08)
H28: at (-3.36, 0.64, 0.79); force (-0.41, -0.50, 0.90)
H29: at (-3.77, 0.30, -0.87); force (-0.85, -0.32, -0.53)
H30: at (-1.41, -0.29, -1.35); force (0.37, 0.12, -1.46)
H31: at (-1.97, -1.21, -0.04); force (-0.30, -1.49, 0.44)
H32: at (0.93, -0.24, -1.69); force (0.19, -0.27, 0.37)
H33: at (2.94, -1.68, -1.75); force (0.30, -0.11, 0.43)